# Bonds broken and formed (computed, isolated molecules, 298.15 K, bond dissociation enthalpies in kcal/mol, machine-learned potential, ±0.6 kcal/mol)

[N-]=[N+]=NC(=O)c1ccc(CN)o1 + Cl (hydrogen chloride) -> [N-]=[N+]=NC(=O)c1ccc(C(N)Cl)o1 + [H][H] (hydrogen): ΔH 12.1 kcal/mol
  broken: C-H in [N-]=[N+]=NC(=O)c1ccc(CN)o1 78.8, Cl-H in Cl (hydrogen chloride) 103.0
  formed: C-Cl in [N-]=[N+]=NC(=O)c1ccc(C(N)Cl)o1 65.6, H-H in [H][H] (hydrogen) 104.1